Bonds broken and formed (computed, gas phase, 298.15 K, bond dissociation enthalpies in kJ/mol, ±2 kJ/mol):

N#CCOC(=O)C(N)CN + ClCl -> N#CCOC(=O)C(N)CCl + NCl: ΔH -3 kJ/mol
  broken: C-N in N#CCOC(=O)C(N)CN 368, Cl-Cl in ClCl 242
  formed: C-Cl in N#CCOC(=O)C(N)CCl 357, N-Cl in NCl 256

O=C(CCO)c1cccc(CO)c1 + O -> OCO + CC(=O)c1cccc(CO)c1: ΔH 29 kJ/mol
  broken: C-C in O=C(CCO)c1cccc(CO)c1 350, O-H in O 496
  formed: C-O in OCO 413, C-H in CC(=O)c1cccc(CO)c1 404

NC(=O)C1=CCCC1 + Cl -> NC(=O)Cl + C1=CCCC1: ΔH 33 kJ/mol
  broken: C-C in NC(=O)C1=CCCC1 431, Cl-H in Cl 431
  formed: C-Cl in NC(=O)Cl 353, C-H in C1=CCCC1 476

COCC1=CC1c1ccco1 + ClCl -> COCC1=CC1c1cc(Cl)co1 + Cl: ΔH -111 kJ/mol
  broken: C-H in COCC1=CC1c1ccco1 500, Cl-Cl in ClCl 242
  formed: C-Cl in COCC1=CC1c1cc(Cl)co1 422, H-Cl in Cl 431

CCc1cccc(C=CCC(N)=O)c1 + O -> CCc1cccc(O)c1 + C=CCC(N)=O: ΔH 57 kJ/mol
  broken: C-C in CCc1cccc(C=CCC(N)=O)c1 491, O-H in O 496
  formed: C-O in CCc1cccc(O)c1 466, C-H in C=CCC(N)=O 464

N#CC(O)Cc1ccncc1 + Br -> BrCc1ccncc1 + N#CCO: ΔH 39 kJ/mol
  broken: C-C in N#CC(O)Cc1ccncc1 282, Br-H in Br 365
  formed: C-Br in BrCc1ccncc1 245, C-H in N#CCO 363

CCCCCCCCN + OO -> NCCCCCCCCO + O: ΔH -255 kJ/mol
  broken: C-H in CCCCCCCCN 424, O-O in OO 210
  formed: C-O in NCCCCCCCCO 393, H-O in O 496